Isomers of C13H18N3O6PS, computed (gas phase, 298.15 K, ±0.3 kcal/mol):

isomer: enthalpy above the lowest of these (kcal/mol)
COc1c(/C=N\O)c(NO)c(S)c(O[C@@H]2C[N@@]2P(C)C)c1C(=O)O: 2.7
COc1c(/C=N/O)c(NO)c(S)c(O[C@@H]2C[N@]2P(C)C)c1C(=O)O: 2.0
COc1c(/C=N\O)c(NO)c(S)c(O[C@@H]2C[N@]2P(C)C)c1C(=O)O: 7.8
COc1c(/C=N/O)c(NO)c(S)c(O[C@@H]2C[N@@]2P(C)C)c1C(=O)O: 0.0